Enthalpies of isomers (calculated, isolated molecules, 298.15 K)

**C10H12OS (±0.2 kcal/mol)**

isomer: ΔH relative to the lowest isomer listed (kcal/mol)
CSC/C=C\c1cccc(O)c1: 2.1
CSC/C=C/c1cccc(O)c1: 0.0

**C12H10ClF3O2 (±0.8 kcal/mol)**

O=C(/C=C/c1ccc(C(F)(F)F)cc1)OCCCl: 5.6
C=CO[C@@H](/C=C/c1ccc(Cl)cc1)OC(F)(F)F: 35.5
C=C[C@@H](OC(=O)CC(F)(F)F)c1ccc(Cl)cc1: 10.1
C=C[C@@H](Cl)OC(=O)Cc1ccc(C(F)(F)F)cc1: 10.3
O=C(/C=C(\O)c1ccc(C(F)(F)F)cc1)CCCl: 0.0
O=C(CCCl)C(=O)Cc1ccc(C(F)(F)F)cc1: 7.1
C=C[C@@H](O/C=C\c1ccc(Cl)cc1)OC(F)(F)F: 35.8
O=C1[C@@H](OC(F)(F)F)CC[C@@H]1c1ccc(Cl)cc1: 5.9

**C8H12F2O2S (±0.2 kcal/mol)**

C=C[C@@H](OC/C=C/C(F)F)[S@](C)=O: 0.0
C=C[C@@H](OC/C=C/C(F)F)[S@@](C)=O: 0.5
C=C[C@@H](OC/C=C\C(F)F)[S@@](C)=O: 0.9
C=C[C@@H](OC/C=C\C(F)F)[S@](C)=O: 0.3

**C10H17ClF3NO4S (±0.3 kcal/mol)**

NS(=O)(=O)[C@@H]1CC[C@@H](CCOC(F)(F)F)[C@@H](Cl)COC1: 0.0
NS(=O)(=O)[C@@H]1CC[C@@H](CCOC(F)(F)F)[C@H](Cl)COC1: 1.8
NS(=O)(=O)[C@@H]1CC[C@H](CCOC(F)(F)F)[C@@H](Cl)COC1: 1.6
NS(=O)(=O)[C@@H]1CC[C@H](CCOC(F)(F)F)[C@H](Cl)COC1: 0.3

**C14H19NOS (±0.3 kcal/mol)**

O[C@@H](c1ccncc1)[C@]12CCCC[C@H]1CCS2: 0.0
O[C@@H](c1ccncc1)[C@]12CCCC[C@@H]1CCS2: 4.2
O[C@@H](c1ccncc1)[C@@]12CCCC[C@@H]1CCS2: 0.4
O[C@@H](c1ccncc1)[C@@]12CCCC[C@H]1CCS2: 4.8

**C10H13FN4O3 (±0.8 kcal/mol)**

CCc1cncc(OC(=O)[C@@]2(N)CON[C@@H]2F)n1: 49.6
O=C(O)c1ncn(C(=O)CC2(F)CCNCC2)n1: 0.0

**C12H13ClO (±0.2 kcal/mol)**

Cc1ccc(/C=C\C(=O)CCCl)cc1: 4.7
Cc1ccc(/C=C/C(=O)CCCl)cc1: 0.0

**C9H19BFNO4S (±0.3 kcal/mol)**

CC(C)[C@@H]1[C@@H](S(N)(=O)=O)[C@@H](B(O)O)CC[C@@H]1F: 0.0
CC(C)[C@@H]1[C@H](S(N)(=O)=O)[C@@H](B(O)O)CC[C@@H]1F: 5.2
CC(C)[C@@H]1[C@H](S(N)(=O)=O)[C@@H](B(O)O)CC[C@H]1F: 1.0
CC(C)[C@@H]1[C@@H](S(N)(=O)=O)[C@@H](B(O)O)CC[C@H]1F: 2.9